**Chain link cut from lithium fluoride, Li20F20, computed**

Root-mean-square spreads of the atoms along three axes (Å): as cut 4.1 × 4.0 × 0.0, relaxed 3.2 × 2.2 × 1.2

Energy released: 21.0 eV, ±2%

**Horse cut from gallium nitride, Ga13N13, heated, 1.5 ps at each temperature**

| temperature (K) | bonds left from before heating | pieces | outcome |
| --- | --- | --- | --- |
| 300 | 100% | 1 | bends but holds |
| 700 | 97% | 1 | bends but holds |
| 1100 | 94% | 1 | bends but holds |
| 1600 | 97% | 1 | bends but holds |
| 2200 | 78% | 1 | rearranges |

**Snake cut from silver, Ag32**

Root-mean-square spreads of the atoms along three axes (Å): as cut 7.0 × 2.1 × 1.1, relaxed 3.5 × 2.0 × 1.6

Energy released: 11.0 eV, error not measured

As cut (Å):
Ag (-0.03, -2.03, -2.01); Ag (0.03, 0.03, 0.01); Ag (2.01, -2.06, -0.02); Ag (2.02, -0.02, -2.02); Ag (2.02, 2.04, -0.01); Ag (4.07, 0.02, -0.01); Ag (4.07, 2.02, -2.06); Ag (4.07, 4.09, 0.02); Ag (6.08, 2.02, -0.01); Ag (6.12, 4.06, -2.03); Ag (8.11, 0.00, -0.02); Ag (8.12, 2.05, -2.02); Ag (8.11, 4.05, 0.03); Ag (10.15, -2.02, 0.00); Ag (10.15, -0.00, -2.06); Ag (10.16, 2.02, 0.01); Ag (12.17, -4.08, 0.00); Ag (12.17, -2.08, -2.03); Ag (12.20, 0.03, 0.01); Ag (14.19, -6.09, -0.02); Ag (14.19, -4.04, -2.00); Ag (14.19, -2.02, 0.01); Ag (16.25, -6.06, -2.07); Ag (16.21, -4.07, 0.01); Ag (18.29, -6.08, 0.01); Ag (18.27, -4.05, -1.99); Ag (18.23, -2.03, -0.00); Ag (20.35, -6.09, -2.00); Ag (20.27, -4.10, -4.06); Ag (20.28, -4.07, 0.00); Ag (20.31, -2.04, -2.02); Ag (22.30, -4.08, -2.02)

Relaxed (Å):
Ag 7.58 -1.06 1.13
Ag 5.95 -1.78 -1.05
Ag 8.49 -2.74 -0.79
Ag 5.16 -0.47 -3.40
Ag 6.54 0.85 -1.38
Ag 7.80 -1.20 -3.06
Ag 7.18 1.31 -4.09
Ag 8.57 2.58 -2.04
Ag 9.10 0.07 -0.86
Ag 9.22 3.04 -4.69
Ag 10.45 -1.79 -2.50
Ag 9.91 0.63 -3.58
Ag 11.25 2.87 -2.73
Ag 9.90 0.23 1.89
Ag 12.21 0.42 -1.78
Ag 10.53 2.24 -0.13
Ag 9.91 -2.81 1.77
Ag 11.34 -1.29 0.12
Ag 12.52 1.07 1.23
Ag 11.57 -5.92 1.01
Ag 10.86 -3.96 -0.76
Ag 12.16 -1.26 2.74
Ag 13.26 -5.18 -1.19
Ag 12.77 -3.49 1.27
Ag 14.39 -5.76 1.20
Ag 13.04 -2.37 -1.78
Ag 14.06 -1.03 0.51
Ag 16.06 -5.80 -1.08
Ag 15.01 -3.91 -2.87
Ag 15.26 -3.43 -0.03
Ag 15.61 -1.32 -1.78
Ag 17.43 -3.43 -1.69

**Snowman cut from calcium oxide, Ca24O24, heated, 1.5 ps at each temperature**

| temperature (K) | bonds left from before heating | pieces | outcome |
| --- | --- | --- | --- |
| 300 | 98% | 1 | bends but holds |
| 700 | 91% | 1 | bends but holds |
| 1100 | 87% | 1 | bends but holds |
| 1600 | 85% | 1 | rearranges |
| 2200 | 73% | 1 | rearranges |

**Stick-man cut from gold, Au38**

Root-mean-square spreads of the atoms along three axes (Å): as cut 7.1 × 3.1 × 1.1, relaxed 5.0 × 2.0 × 1.4

Energy released: 22.7 eV, error not measured

**Stool cut from calcium oxide, Ca19O19**

Root-mean-square spreads of the atoms along three axes (Å): as cut 3.8 × 3.3 × 2.9, relaxed 4.7 × 1.7 × 1.4

Energy released: 35.7 eV, ±2%